Effects of one substituent (calculated, gas phase, 298.15 K, from a machine-learned potential, ±0.02 eV)

**Bond dissociation enthalpy**

substituent: molecule, product, bond dissociation enthalpy (eV)
phenyl: O=[N+]([O-])N1CCN(c2ccccc2)CC1, O=[N+]([O-])N1C[CH]N(c2ccccc2)CC1 + [H], 3.990
H: O=[N+]([O-])N1CCNCC1, O=[N+]([O-])N1C[CH]NCC1 + [H], 4.039
aminomethyl: NCN1CCN([N+](=O)[O-])CC1, NCN1[CH]CN([N+](=O)[O-])CC1 + [H], 4.040
dimethylamino: CN(C)N1CCN([N+](=O)[O-])CC1, CN(C)N1[CH]CN([N+](=O)[O-])CC1 + [H], 4.043
benzyl: O=[N+]([O-])N1CCN(Cc2ccccc2)CC1, O=[N+]([O-])N1C[CH]N(Cc2ccccc2)CC1 + [H], 4.048
cyclopropyl: O=[N+]([O-])N1CCN(C2CC2)CC1, O=[N+]([O-])N1C[CH]N(C2CC2)CC1 + [H], 4.063
methylthio: CSN1CCN([N+](=O)[O-])CC1, CSN1[CH]CN([N+](=O)[O-])CC1 + [H], 4.069
carbamoyl: NC(=O)N1CCN([N+](=O)[O-])CC1, NC(=O)N1[CH]CN([N+](=O)[O-])CC1 + [H], 4.072
amino: NN1CCN([N+](=O)[O-])CC1, NN1[CH]CN([N+](=O)[O-])CC1 + [H], 4.075
methoxycarbonyl: COC(=O)N1CCN([N+](=O)[O-])CC1, COC(=O)N1[CH]CN([N+](=O)[O-])CC1 + [H], 4.098
formyl: O=CN1CCN([N+](=O)[O-])CC1, O=CN1[CH]CN([N+](=O)[O-])CC1 + [H], 4.099
ethynyl: C#CN1CCN([N+](=O)[O-])CC1, C#CN1[CH]CN([N+](=O)[O-])CC1 + [H], 4.106
tert-butyl: CC(C)(C)N1CCN([N+](=O)[O-])CC1, CC(C)(C)N1[CH]CN([N+](=O)[O-])CC1 + [H], 4.108
mercapto: O=[N+]([O-])N1CCN(S)CC1, O=[N+]([O-])N1C[CH]N(S)CC1 + [H], 4.116
nitro: O=[N+]([O-])N1CCN([N+](=O)[O-])CC1, O=[N+]([O-])N1[CH]CN([N+](=O)[O-])CC1 + [H], 4.123
carboxy: O=C(O)N1CCN([N+](=O)[O-])CC1, O=C(O)N1[CH]CN([N+](=O)[O-])CC1 + [H], 4.130
acetoxy: CC(=O)ON1CCN([N+](=O)[O-])CC1, CC(=O)ON1[CH]CN([N+](=O)[O-])CC1 + [H], 4.153
cyano: N#CN1CCN([N+](=O)[O-])CC1, N#CN1[CH]CN([N+](=O)[O-])CC1 + [H], 4.167
methoxy: CON1CCN([N+](=O)[O-])CC1, CON1[CH]CN([N+](=O)[O-])CC1 + [H], 4.177
hydroxy: O=[N+]([O-])N1CCN(O)CC1, O=[N+]([O-])N1C[CH]N(O)CC1 + [H], 4.186

**Oxime formation with NO**

substituent: molecule, product, reaction enthalpy (eV)
nitro: O=CCCC(=O)[N+](=O)[O-], O=C(CCC=NO)[N+](=O)[O-] + O, -0.567
methylsulfonyl: CS(=O)(=O)C(=O)CCC=O, CS(=O)(=O)C(=O)CCC=NO + O, -0.543
fluoro: O=CCCC(=O)F, O=C(F)CCC=NO + O, -0.540
bromo: O=CCCC(=O)Br, O=C(Br)CCC=NO + O, -0.537
acetamido: CC(=O)NC(=O)CCC=O, CC(=O)NC(=O)CCC=NO + O, -0.536
mercapto: O=CCCC(=O)S, O=C(S)CCC=NO + O, -0.536
chloro: O=CCCC(=O)Cl, O=C(Cl)CCC=NO + O, -0.534
trifluoromethoxy: O=CCCC(=O)OC(F)(F)F, O=C(CCC=NO)OC(F)(F)F + O, -0.523
phenoxy: O=CCCC(=O)Oc1ccccc1, O=C(CCC=NO)Oc1ccccc1 + O, -0.523
hydroxy: O=CCCC(=O)O, O=C(O)CCC=NO + O, -0.522
H: O=CCCC=O, O=CCCC=NO + O, -0.521
methylthio: CSC(=O)CCC=O, CSC(=O)CCC=NO + O, -0.519
dimethylamino: CN(C)C(=O)CCC=O, CN(C)C(=O)CCC=NO + O, -0.518
methoxy: COC(=O)CCC=O, COC(=O)CCC=NO + O, -0.514
amino: NC(=O)CCC=O, NC(=O)CCC=NO + O, -0.507
acetoxy: CC(=O)OC(=O)CCC=O, CC(=O)OC(=O)CCC=NO + O, -0.478
methylsulfinyl: CS(=O)C(=O)CCC=O, CS(=O)C(=O)CCC=NO + O, -0.464

**Proton affinity**

substituent: molecule, product, proton affinity (eV)
cyano: CC(C#N)CO, CC(C#N)C[OH2+], 7.772
trifluoromethoxy: CC(CO)OC(F)(F)F, CC(C[OH2+])OC(F)(F)F, 7.940
chloro: CC(Cl)CO, CC(Cl)C[OH2+], 8.029
4-nitrophenyl: CC(CO)c1ccc([N+](=O)[O-])cc1, CC(C[OH2+])c1ccc([N+](=O)[O-])cc1, 8.103
4-cyanophenyl: CC(CO)c1ccc(C#N)cc1, CC(C[OH2+])c1ccc(C#N)cc1, 8.127
silyl: CC([SiH3])CO, CC([SiH3])C[OH2+], 8.203
difluoromethyl: CC(CO)C(F)F, CC(C[OH2+])C(F)F, 8.208
4-(trifluoromethyl)phenyl: CC(CO)c1ccc(C(F)(F)F)cc1, CC(C[OH2+])c1ccc(C(F)(F)F)cc1, 8.232
cyanomethyl: CC(CO)CC#N, CC(C[OH2+])CC#N, 8.270
4-chlorophenyl: CC(CO)c1ccc(Cl)cc1, CC(C[OH2+])c1ccc(Cl)cc1, 8.346
tert-butyl: CC(CO)C(C)(C)C, CC(C[OH2+])C(C)(C)C, 8.369
hydroxy: CC(O)CO, CC(O)C[OH2+], 8.410
fluoromethyl: CC(CO)CF, CC(C[OH2+])CF, 8.434
isopropenyl: C=C(C)C(C)CO, C=C(C)C(C)C[OH2+], 8.438
phenoxy: CC(CO)Oc1ccccc1, CC(C[OH2+])Oc1ccccc1, 8.455
4-methoxyphenyl: COc1ccc(C(C)CO)cc1, COc1ccc(C(C)C[OH2+])cc1, 8.583
propargyl: C#CCC(C)CO, C#CCC(C)C[OH2+], 8.584
dihydroxyboryl: CC(CO)B(O)O, CC(C[OH2+])B(O)O, 8.706
benzyl: CC(CO)Cc1ccccc1, CC(C[OH2+])Cc1ccccc1, 8.715
hydroxymethyl: CC(CO)CO, CC(CO)C[OH2+], 8.922